Calculated binding of pairs of molecules (gas phase, best geometry found, against the relaxed molecules far apart, from a machine-learned potential, ±0.1 kcal/mol)

{"pair": "c1cnc[nH]1 with C=O", "energy_gained_on_contact_kcal_per_mol": 5.8}
{"pair": "CC#COC with C", "energy_gained_on_contact_kcal_per_mol": 1.4}
{"pair": "c1ccccc1 with NC(N)=O", "energy_gained_on_contact_kcal_per_mol": 4.8}